## Acidities (computed, gas phase, 298.15 K, ±3 kJ/mol)

### N#CC1CCCC(NCC2CCCO2)O1

ion formed: atom, deprotonation enthalpy (kJ/mol)
N#C[C-]1CCCC(NCC2CCCO2)O1: C, 1564.7

### N#CC1CCCC(OC(=O)n2ccnn2)C1

N#C[C-]1CCCC(OC(=O)n2ccnn2)C1: C, 1517.6

### N#CC1CCCC(OCCC(F)F)C1

N#C[C-]1CCCC(OCCC(F)F)C1: C, 1539.6

### N#CC1CCCC1(O)NC(=O)c1ncn[nH]1

N#CC1CCCC1(O)NC(=O)c1ncn[n-]1: N, 1376.2
N#CC1CCCC1(O)[N-]C(=O)c1ncn[nH]1: N, 1391.8
N#CC1CCCC1([O-])NC(=O)c1ncn[nH]1: O, 1438.4
N#C[C-]1CCCC1(O)NC(=O)c1ncn[nH]1: C, 1499.6